# Computed reaction energies (isolated molecules, 298.15 K, machine-learned potential, ±0.6 kcal/mol)

reaction,type,heat of reaction (kcal/mol)
CC(=O)CSCCO + O (water) ⇌ CC(O)(O)CSCCO,hydration of the carbonyl group,-6.7
CC(=O)CSCCO ⇌ C=CSCC(C)=O + O (water),loss of water,10.8
C#CCC1C=CCCC1 + [H][H] (hydrogen) ⇌ C#CCC1CCCCC1 (propargylcyclohexane),hydrogenation of the C=C bond,-28.8
C#CCC1C=CCCC1 + [H][H] (hydrogen) ⇌ C=CCC1C=CCCC1,hydrogenation of the C#C bond to C=C,-39.7